Computed electron affinities of radicals (isolated molecules, 298.15 K, machine-learned potential, ±2 kJ/mol):

radical                      anion                         electron affinity (kJ/mol)
OB(O)C1CC[N]CO1              OB(O)C1CC[N-]CO1              139.4
N#C[CH]Nc1cccc(Cc2ccccc2)c1  N#C[CH-]Nc1cccc(Cc2ccccc2)c1  147.6
CSC[C](C)C(C)=O              CSC[C-](C)C(C)=O              171.5
CC#CC(=O)Cc1ccc([NH])cc1     CC#CC(=O)Cc1ccc([NH-])cc1     177.3
[CH2]S(=O)(=O)C=CN(C)C       [CH2-]S(=O)(=O)C=CN(C)C       188.9
CC#CC(=O)[CH]c1ccc(N)cc1     CC#CC(=O)[CH-]c1ccc(N)cc1     190.6
[CH2]C(=O)C(C)CSC            [CH2-]C(=O)C(C)CSC            206.5
N#CC[N]c1cccc(Cc2ccccc2)c1   N#CC[N-]c1cccc(Cc2ccccc2)c1   221.9
C#C[CH]C(=O)NC[N+](=O)[O-]   C#C[CH-]C(=O)NC[N+](=O)[O-]   236.8
[CH2]C(=O)CC1COC(=O)C1C(F)F  [CH2-]C(=O)CC1COC(=O)C1C(F)F  239.8
CC(=O)[CH]C1COC(=O)C1C(F)F   CC(=O)[CH-]C1COC(=O)C1C(F)F   248.7
CC(=O)CC1COC(=O)[C]1C(F)F    CC(=O)CC1COC(=O)[C-]1C(F)F    259.3
[O]B(O)C1CCNCO1              [O-]B(O)C1CCNCO1              308.1
C#CCC(=O)[N]C[N+](=O)[O-]    C#CCC(=O)[N-]C[N+](=O)[O-]    356.1
[C]#CCC(=O)NC[N+](=O)[O-]    [C-]#CCC(=O)NC[N+](=O)[O-]    366.4